## Bonds broken and formed (computed, gas phase, 298.15 K, bond dissociation enthalpies in kJ/mol, from a machine-learned potential, ±2 kJ/mol)

COc1cncc(C2CC2)c1 + ClCl (chlorine) -> COc1cncc(C2(Cl)CC2)c1 + Cl (hydrogen chloride)
Broken: C-H in COc1cncc(C2CC2)c1 408.7, Cl-Cl in ClCl (chlorine) 242.0
Formed: C-Cl in COc1cncc(C2(Cl)CC2)c1 336.7, H-Cl in Cl (hydrogen chloride) 431.1
ΔH = 650.7 - 767.8 = -117.1 kJ/mol